**Electron affinities of radicals, calculated (gas phase, 298.15 K, machine-learned potential, ±0.6 kcal/mol)**

| radical | anion | electron affinity (kcal/mol) |
| --- | --- | --- |
| [CH2]C(=O)Nc1oc(NC(C)=O)cc1N(C)C | [CH2-]C(=O)Nc1oc(NC(C)=O)cc1N(C)C | 44.4 |
| CC(=O)[N]c1oc(NC(C)=O)cc1N(C)C | CC(=O)[N-]c1oc(NC(C)=O)cc1N(C)C | 46.9 |
| [CH2]C(=O)Nc1cc(N(C)C)c(NC(C)=O)o1 | [CH2-]C(=O)Nc1cc(N(C)C)c(NC(C)=O)o1 | 50.1 |
| CC(=O)[N]c1cc(N(C)C)c(NC(C)=O)o1 | CC(=O)[N-]c1cc(N(C)C)c(NC(C)=O)o1 | 58.3 |
| COC(=O)C1CC(C[O])OC1=O | COC(=O)C1CC(C[O-])OC1=O | 62.4 |
| COC(=O)[C]1CC(CO)OC1=O | COC(=O)[C-]1CC(CO)OC1=O | 66.4 |